**Conformers of C[Si](C)(C)C[C@H](F)[Si](C)(C)C (calculated, gas phase, atoms numbered as in the SMILES, hydrogens last, ±0.4 kJ/mol)**

conformer: shape | relative energy (kJ/mol)
1: C1-Si2-C5-C6 -43°; Si2-C5-C6-F7 -48°; C5-C6-Si8-C9 -60° | 0.00
2: C1-Si2-C5-C6 -90°; Si2-C5-C6-F7 -168°; C5-C6-Si8-C9 -85° | 6.30
3: C1-Si2-C5-C6 -84°; Si2-C5-C6-F7 -155°; C5-C6-Si8-C9 171° | 10.45